**Electron affinities of radicals (computed, gas phase, 298.15 K, ±0.02 eV)**

| radical | anion | electron affinity (eV) |
| --- | --- | --- |
| C=CCC([NH])O | C=CCC([NH-])O | 1.546 |
| C=CCC(N)[O] | C=CCC(N)[O-] | 2.288 |
| CC#CCC(N)([O])F | CC#CCC(N)([O-])F | 3.011 |
| CC#CCC([NH])O | CC#CCC([NH-])O | 1.473 |
| CC#CCC(N)[O] | CC#CCC(N)[O-] | 2.242 |
| CC(C)(C)C(C)([NH])O | CC(C)(C)C(C)([NH-])O | 1.540 |
| CC(C)(C)C(C)(N)[O] | CC(C)(C)C(C)(N)[O-] | 2.174 |
| CC(C)C([NH])(O)CC=O | CC(C)C([NH-])(O)CC=O | 1.861 |
| CC(C)C(N)([O])CC=O | CC(C)C(N)([O-])CC=O | 2.656 |
| CC(C)C(N)(O)[CH]C=O | CC(C)C(N)(O)[CH-]C=O | 2.483 |